**Computed heats of reaction (gas phase, 298.15 K, ±0.02 eV)**

| reaction | heat of reaction (eV) | Gibbs energy of reaction (eV) |
| --- | --- | --- |
| N#Cc1conc1N + O[N+](=O)[O-] ⇌ N#Cc1c(N)noc1[N+](=O)[O-] + O | -0.745 | -0.695 |
| N#Cc1conc1N + ClCl ⇌ N#Cc1c(N)noc1Cl + Cl | -1.111 | -1.093 |
| N#Cc1conc1N + C ⇌ C#N + Cc1conc1N | 0.322 | 0.295 |
| N#Cc1conc1N + O ⇌ NC(=O)c1conc1N | -0.926 | -0.426 |
| N#Cc1csnn1 + ClCl ⇌ N#Cc1nnsc1Cl + Cl | -0.956 | -0.940 |
| N#Cc1csnn1 + O ⇌ NC(=O)c1csnn1 | -1.090 | -0.602 |
| N#Cc1csnn1 + O[N+](=O)[O-] ⇌ N#Cc1nnsc1[N+](=O)[O-] + O | -0.629 | -0.579 |
| N#Cc1csnn1 + C ⇌ C#N + Cc1csnn1 | 0.090 | 0.051 |
| N#Cc1n[nH]cc1N + ClCl ⇌ N#Cc1n[nH]c(Cl)c1N + Cl | -1.130 | -1.114 |
| N#Cc1n[nH]cc1N + O[N+](=O)[O-] ⇌ N#Cc1n[nH]c([N+](=O)[O-])c1N + O | -1.268 | -1.193 |
| N#Cc1n[nH]cc1N + O ⇌ NC(=O)c1n[nH]cc1N | -1.065 | -0.565 |
| N#Cc1n[nH]cc1N + C ⇌ C#N + Cc1n[nH]cc1N | 0.329 | 0.281 |